# Reaction enthalpies from bond strengths (computed, isolated molecules, 298.15 K, bond dissociation enthalpies in kJ/mol, machine-learned potential, ±2 kJ/mol)

CCCC=NCCc1ccccc1 + hydrogen fluoride (F) -> FCCc1ccccc1 + CCCC=N: ΔH 42.5 kJ/mol
  broken: C-N in CCCC=NCCc1ccccc1 322.4, F-H in hydrogen fluoride (F) 570.3
  formed: C-F in FCCc1ccccc1 474.9, N-H in CCCC=N 375.3

CCCC=NCS + hydrogen ([H][H]) -> ethane (CC) + CC=NCS: ΔH -42.7 kJ/mol
  broken: C-C in CCCC=NCS 324.5, H-H in hydrogen ([H][H]) 435.4
  formed: C-H in ethane (CC) 422.8, C-H in CC=NCS 379.8

CCCC=NCc1ccccc1 + hydrogen chloride (Cl) -> CCCC=NCc1ccccc1Cl + hydrogen ([H][H]): ΔH 57.0 kJ/mol
  broken: C-H in CCCC=NCc1ccccc1 472.9, Cl-H in hydrogen chloride (Cl) 431.1
  formed: C-Cl in CCCC=NCc1ccccc1Cl 411.6, H-H in hydrogen ([H][H]) 435.4